**Calculated enthalpies of homolysis (gas phase, 298.15 K, some bonds left out, ±0.5 kcal/mol)**

C1NC2CSOC2N1:

bond: radicals formed | enthalpy of homolysis (kcal/mol)
C-H: [CH]1NC2CSOC2N1 + hydrogen atom, [H] | 92.4
N-H: C1[N]C2CSOC2N1 + hydrogen atom, [H] | 94.3
C-H: C1N[C]2CSOC2N1 + hydrogen atom, [H] | 94.7
C-H: [CH]1SOC2NCNC12 + hydrogen atom, [H] | 92.0
C-H: C1N[C]2OSCC2N1 + hydrogen atom, [H] | 95.2
N-H: C1[N]C2OSCC2N1 + hydrogen atom, [H] | 98.0

C=CC1=NCCO1:

C-C: vinyl radical, [CH]=C + [C]1=NCCO1 | 120.8
C-H: [CH]=CC1=NCCO1 + hydrogen atom, [H] | 112.6
C-H: C=[C]C1=NCCO1 + hydrogen atom, [H] | 113.0
C-H: C=CC1=N[CH]CO1 + hydrogen atom, [H] | 82.6
C-H: C=CC1=NC[CH]O1 + hydrogen atom, [H] | 95.2

CCCOCC(=O)O:

C-C: methyl radical, [CH3] + [CH2]COCC(=O)O | 90.9
C-C: ethyl radical, [CH2]C + [CH2]OCC(=O)O | 87.6
C-O: [CH2]CC + [O]CC(=O)O | 87.3
C-O: CCC[O] + [CH2]C(=O)O | 79.3
C-C: [CH2]OCCC + O=[C]O | 87.0
C-O: CCCOC[C]=O + hydroxyl radical, [OH] | 108.2
C-H: [CH2]CCOCC(=O)O + hydrogen atom, [H] | 101.7
C-H: C[CH]COCC(=O)O + hydrogen atom, [H] | 99.6
C-H: CC[CH]OCC(=O)O + hydrogen atom, [H] | 96.7
C-H: CCCO[CH]C(=O)O + hydrogen atom, [H] | 87.1